Conformers, computed (gas phase, atoms numbered as in the SMILES, hydrogens last, ±0.4 kJ/mol)

NNc1ccc2nccnc2c1C=O:

conformer: shape | energy above the lowest (kJ/mol)
- 1: H15-N1-N2-C3 123°; N1-N2-C3-C4 -1°; C11-C12-C13-O14 -180°; hydrogen bond N2-H···O14 1.82 Å | 0.00
- 2: H15-N1-N2-C3 59°; N1-N2-C3-C4 1°; C11-C12-C13-O14 -180°; hydrogen bond N2-H···O14 1.85 Å | 6.28
- 3: H15-N1-N2-C3 76°; N1-N2-C3-C4 148°; C11-C12-C13-O14 161°; hydrogen bond N1-H···O14 1.91 Å | 30.19

NNc1ccc2ncnnc2c1O:

- 1: H14-N1-N2-C3 -147°; N1-N2-C3-C4 29°; C11-C12-O13-H20 -1°; hydrogen bond O13-H···N10 2.16 Å | 0.00
- 2: H14-N1-N2-C3 35°; N1-N2-C3-C4 30°; C11-C12-O13-H20 -1°; hydrogen bond O13-H···N10 2.17 Å | 2.55
- 3: H14-N1-N2-C3 34°; N1-N2-C3-C4 -138°; C11-C12-O13-H20 0°; hydrogen bond O13-H···N10 2.10 Å | 9.46

NNc1ccc[nH]1:

- 1: H8-N1-N2-C3 -89°; N1-N2-C3-C4 -83° | 0.00
- 2: H8-N1-N2-C3 85°; N1-N2-C3-C4 -145° | 0.63
- 3: H8-N1-N2-C3 -35°; N1-N2-C3-C4 -9° | 2.82
- 4: H8-N1-N2-C3 87°; N1-N2-C3-C4 -1° | 11.83

NNc1cccc(B(O)O)c1:

- 1: H12-N1-N2-C3 84°; N1-N2-C3-C4 158°; C6-C7-B8-O9 2°; C7-B8-O9-H18 -180°; C7-B8-O10-H19 -179° | 0.00
- 2: H12-N1-N2-C3 85°; N1-N2-C3-C4 -26°; C6-C7-B8-O9 179°; C7-B8-O9-H18 180°; C7-B8-O10-H19 180° | 0.52
- 3: H12-N1-N2-C3 -151°; N1-N2-C3-C4 27°; C6-C7-B8-O9 -180°; C7-B8-O9-H18 -179°; C7-B8-O10-H19 -180° | 5.24
- 4: H12-N1-N2-C3 90°; N1-N2-C3-C4 -159°; C6-C7-B8-O9 -1°; C7-B8-O9-H18 179°; C7-B8-O10-H19 180° | 7.35

NNc1cccc(/C(=N\O)OC(F)(F)F)c1:

- 1: H17-N1-N2-C3 34°; N1-N2-C3-C4 -159°; C6-C7-C8-N9 148°; C8-N9-O10-H23 -175°; C7-C8-O11-C12 171° | 0.00
- 2: H17-N1-N2-C3 35°; N1-N2-C3-C4 -158°; C6-C7-C8-N9 32°; C8-N9-O10-H23 175°; C7-C8-O11-C12 -170° | 0.74
- 3: H17-N1-N2-C3 34°; N1-N2-C3-C4 25°; C6-C7-C8-N9 -147°; C8-N9-O10-H23 175°; C7-C8-O11-C12 -172° | 1.25
- 4: H17-N1-N2-C3 34°; N1-N2-C3-C4 26°; C6-C7-C8-N9 149°; C8-N9-O10-H23 -175°; C7-C8-O11-C12 171° | 1.35
- 5: H17-N1-N2-C3 35°; N1-N2-C3-C4 25°; C6-C7-C8-N9 -32°; C8-N9-O10-H23 -176°; C7-C8-O11-C12 171° | 1.85

NNc1cccc(C(=O)c2ccccc2)c1OC(F)(F)F:

- 1: H22-N1-N2-C3 94°; N1-N2-C3-C4 24°; C6-C7-C8-O9 -125°; C7-C8-C10-C11 22°; C7-C16-O17-C18 83° | 0.00
- 2: H22-N1-N2-C3 95°; N1-N2-C3-C4 27°; C6-C7-C8-O9 127°; C7-C8-C10-C11 162°; C7-C16-O17-C18 -83° | 0.38
- 3: H22-N1-N2-C3 144°; N1-N2-C3-C4 -23°; C6-C7-C8-O9 133°; C7-C8-C10-C11 158°; C7-C16-O17-C18 98° | 5.23
- 4: H22-N1-N2-C3 80°; N1-N2-C3-C4 -23°; C6-C7-C8-O9 130°; C7-C8-C10-C11 162°; C7-C16-O17-C18 98° | 6.23